Reaction enthalpies from bond strengths (calculated, isolated molecules, 298.15 K, bond dissociation enthalpies in kcal/mol, machine-learned potential, ±0.4 kcal/mol):

CC=CCO + Cl (hydrogen chloride) -> CCl (chloromethane) + C=CCO (allyl alcohol); broken C-C in CC=CCO 101.9, Cl-H in Cl (hydrogen chloride) 103.0; formed C-Cl in CCl (chloromethane) 83.6, C-H in C=CCO (allyl alcohol) 111.2; ΔH 204.9 - 194.8 = 10.1 kcal/mol